Geometry and vibrations of CC(=O)N[C@@H]1C[N@@]1[S@](C)=O, C5H10N2O2S, calculated (gas phase, Å, at the energy minimum):

Harmonic vibrations (cm^-1): 22, 60, 72, 86, 132, 200, 216, 233, 318, 347, 378, 402, 443, 464, 515, 616, 625, 693, 713, 839, 905, 930, 959, 987, 1012, 1037, 1061, 1092, 1135, 1147, 1159, 1204, 1277, 1286, 1344, 1399, 1415, 1460, 1467, 1480, 1493, 1502, 1547, 1754, 3043, 3060, 3120, 3142, 3154, 3155, 3163, 3190, 3219, 3659
Zero-point energy: 99.1 kcal/mol
Entropy at 298.15 K (vibrations below 60 cm^-1 counted as 60): 445.6 J/(mol K)
Rotational constants (GHz): 2.240, 0.714, 0.607

20
CC(=O)N[C@@H]1C[N@@]1[S@](C)=O
H -1.733 -0.694 3.410
N 1.223 0.319 -0.964
C -0.763 1.464 -2.105
H -1.357 0.853 -1.426
H -1.306 1.673 -3.023
H 2.822 -0.813 -0.070
H -0.161 -1.346 -0.792
C -1.047 0.052 3.014
H -1.495 1.031 3.164
C -0.892 -0.180 1.534
C 1.987 -0.921 -0.748
S 0.695 0.547 -2.581
H -0.451 2.388 -1.624
H 1.099 -0.615 1.774
O 0.218 -0.733 -3.141
C 0.605 -0.809 -0.251
O -1.805 -0.012 0.747
H -0.107 -0.007 3.557
N 0.333 -0.626 1.127
H 2.135 -1.572 -1.601